Conformers of CS[C@]1(O)[C@@H](N)C[C@](NO)([N+](=O)[O-])N[C@@H]1CCO, calculated (isolated molecules, atoms numbered as in the SMILES, hydrogens last, ±0.4 kJ/mol)

conformer	shape	energy above the lowest (kJ/mol)
1	C1-S2-C3-O4 -37°; S2-C3-O4-H22 -87°; C3-C5-N6-H24 -80°; C7-C8-N9-O10 -62°; C8-N9-O10-H29 124°; hydrogen bond O4-H···N6 1.94 Å; hydrogen bond N14-H···O18 2.03 Å	0.00
2	C1-S2-C3-O4 -39°; S2-C3-O4-H22 -86°; C3-C5-N6-H24 160°; C7-C8-N9-O10 -178°; C8-N9-O10-H29 -90°; hydrogen bond O4-H···N6 1.96 Å; hydrogen bond O10-H···O18 2.05 Å	1.93
3	C1-S2-C3-O4 -176°; S2-C3-O4-H22 75°; C3-C5-N6-H24 47°; C7-C8-N9-O10 -175°; C8-N9-O10-H29 71°; hydrogen bond O4-H···O18 1.81 Å; hydrogen bond O10-H···O13 2.08 Å	15.99
4	C1-S2-C3-O4 38°; S2-C3-O4-H22 146°; C3-C5-N6-H24 -178°; C7-C8-N9-O10 69°; C8-N9-O10-H29 -125°; S2 on C3 equatorial; O4 on C3 axial; N6 on C5 equatorial; N9 on C8 equatorial; N11 on C8 axial; C16 on C15 axial; hydrogen bond O4-H···N14 2.19 Å; hydrogen bond N14-H···O18 2.19 Å	24.69
5	C1-S2-C3-O4 150°; S2-C3-O4-H22 145°; C3-C5-N6-H24 165°; C7-C8-N9-O10 -174°; C8-N9-O10-H29 -124°; S2 on C3 equatorial; O4 on C3 axial; N6 on C5 equatorial; N9 on C8 equatorial; N11 on C8 axial; C16 on C15 axial; hydrogen bond O4-H···N14 2.24 Å	24.83